Geometry and vibrations of CC(=O)OCC(=O)SCC1CC1, C8H12O3S, calculated (gas phase, Å, at the energy minimum)

24
CC(=O)OCC(=O)SCC1CC1
C -0.110 3.492 1.526
C -0.983 2.278 1.481
O -1.019 1.396 2.295
O -1.743 2.278 0.355
C -2.521 1.106 0.162
C -1.720 -0.038 -0.436
O -2.171 -1.155 -0.482
S -0.147 0.430 -1.094
C 0.398 -1.211 -1.635
C 0.931 -2.050 -0.513
C 2.003 -3.058 -0.822
C 2.331 -1.819 -0.033
H -0.681 4.381 1.273
H 0.675 3.374 0.780
H 0.333 3.584 2.511
H -3.305 1.373 -0.543
H -2.957 0.759 1.096
H -0.450 -1.688 -2.125
H 1.173 -1.020 -2.377
H 0.198 -2.329 0.230
H 1.976 -4.003 -0.303
H 2.357 -3.109 -1.841
H 2.904 -1.048 -0.528
H 2.530 -1.925 1.022

Harmonic vibrations (cm^-1): 24, 41, 57, 71, 80, 84, 100, 186, 209, 250, 310, 353, 379, 402, 475, 503, 563, 600, 620, 686, 731, 780, 803, 847, 848, 881, 946, 993, 1000, 1029, 1049, 1071, 1076, 1092, 1126, 1144, 1155, 1202, 1226, 1259, 1265, 1283, 1297, 1376, 1410, 1412, 1453, 1461, 1476, 1481, 1487, 1519, 1742, 1817, 3061, 3064, 3092, 3123, 3141, 3142, 3147, 3156, 3184, 3186, 3230, 3243
Zero-point energy: 505.4 kJ/mol
Entropy at 298.15 K (vibrations below 60 cm^-1 counted as 60): 492.6 J/(mol K)
Rotational constants (GHz): 1.337, 0.477, 0.417